## Reaction energies (calculated, gas phase, 298.15 K, ±3 kJ/mol)

reaction	reaction enthalpy (kJ/mol)
C#Cc1nc(C#N)cs1 + water (O) = C#Cc1nc(C(N)=O)cs1	-103.1
C#Cc1nc(C#N)cs1 + methane (C) = acetylene (C#C) + Cc1nc(C#N)cs1	10.5
C#Cc1nc(C#N)cs1 + chlorine (ClCl) = C#Cc1nc(C#N)c(Cl)s1 + hydrogen chloride (Cl)	-96.7
C#Cc1nc(C#N)cs1 + nitric acid (O[N+](=O)[O-]) = C#Cc1nc(C#N)c([N+](=O)[O-])s1 + water (O)	-75.9
C#Cc1nc(C(C)(C)C)cs1 + nitric acid (O[N+](=O)[O-]) = C#Cc1nc(C(C)(C)C)c([N+](=O)[O-])s1 + water (O)	-80.2
C#Cc1nc(C(C)(C)C)cs1 + chlorine (ClCl) = C#Cc1nc(C(C)(C)C)c(Cl)s1 + hydrogen chloride (Cl)	-91.9
C#Cc1nc(C(C)(C)C)cs1 + chlorine (ClCl) = C#Cc1nc(C(C)(C)CCl)cs1 + hydrogen chloride (Cl)	-121.1
C#Cc1nc(C(C)(C)C)cs1 + methane (C) = C#Cc1nc(C(C)C)cs1 + ethane (CC)	21.9
C#Cc1nc(C(C)=O)cs1 + hydroxylamine (NO) = C#Cc1nc(C(C)=NO)cs1 + water (O)	-43.8
C#Cc1nc(C(C)=O)cs1 + hydrogen cyanide (C#N) = C#Cc1nc(C(C)(O)C#N)cs1	-32.9
C#Cc1nc(C(C)=O)cs1 + methane (C) = acetylene (C#C) + CC(=O)c1csc(C)n1	14.7
C#Cc1nc(C(C)=O)cs1 + nitric acid (O[N+](=O)[O-]) = C#Cc1nc(C(C)=O)c([N+](=O)[O-])s1 + water (O)	-66.0
C#Cc1nc(C2CC2)cs1 + methane (C) = acetylene (C#C) + Cc1nc(C2CC2)cs1	16.8
C#Cc1nc(C2CC2)cs1 + hydrogen ([H][H]) = C=Cc1nc(C2CC2)cs1	-187.2
C#Cc1nc(C2CC2)cs1 + hydrogen ([H][H]) = C#Cc1nc(CCC)cs1	-154.9
C#Cc1nc(C2CC2)cs1 + hydrogen ([H][H]) = C#Cc1nc(C(C)C)cs1	-160.5
C#Cc1nc(Cl)cs1 + hydrogen ([H][H]) = C=Cc1nc(Cl)cs1	-189.9
C#Cc1nc(Cl)cs1 + chlorine (ClCl) = C#Cc1nc(Cl)c(Cl)s1 + hydrogen chloride (Cl)	-98.4
C#Cc1nc(Cl)cs1 + nitric acid (O[N+](=O)[O-]) = C#Cc1nc(Cl)c([N+](=O)[O-])s1 + water (O)	-83.2
C#Cc1nc(Cl)cs1 + methane (C) = acetylene (C#C) + Cc1nc(Cl)cs1	13.5
C#Cc1nc(N(C)C)cs1 + nitric acid (O[N+](=O)[O-]) = C#Cc1nc(N(C)C)c([N+](=O)[O-])s1 + water (O)	-97.3
C#Cc1nc(N(C)C)cs1 + chlorine (ClCl) = C#Cc1nc(N(C)CCl)cs1 + hydrogen chloride (Cl)	-138.9
C#Cc1nc(N(C)C)cs1 + methane (C) = acetylene (C#C) + Cc1nc(N(C)C)cs1	17.7
C#Cc1nc(N(C)C)cs1 + hydrogen ([H][H]) = C=Cc1nc(N(C)C)cs1	-186.9
C#Cc1nc(NC(C)=O)cs1 + nitric acid (O[N+](=O)[O-]) = C#Cc1nc(NC(C)=O)c([N+](=O)[O-])s1 + water (O)	-92.4
C#Cc1nc(NC(C)=O)cs1 + hydrogen ([H][H]) = C=Cc1nc(NC(C)=O)cs1	-187.7
C#Cc1nc(NC(C)=O)cs1 + water (O) = C#Cc1nc(N)cs1 + acetic acid (CC(=O)O)	16.3
C#Cc1nc(NC(C)=O)cs1 + methane (C) = acetylene (C#C) + CC(=O)Nc1csc(C)n1	16.6
C#Cc1nc(O)cs1 + nitric acid (O[N+](=O)[O-]) = C#Cc1nc(O)c([N+](=O)[O-])s1 + water (O)	-113.6
C#Cc1nc(O)cs1 + methane (C) = acetylene (C#C) + Cc1nc(O)cs1	16.9
C#Cc1nc(O)cs1 + hydrogen ([H][H]) = C=Cc1nc(O)cs1	-187.5
C#Cc1nc(O)cs1 + chlorine (ClCl) = C#Cc1nc(O)c(Cl)s1 + hydrogen chloride (Cl)	-96.9